## Conformers (computed, gas phase, atoms numbered as in the SMILES, hydrogens last, ±0.004 eV)

### CC#CCC(=O)/C=C\[N+](=O)[O-]

| conformer | shape | ΔE (eV) |
| --- | --- | --- |
| 1 | C3-C4-C5-O6 -177°; C4-C5-C7-C8 64°; C7-C8-N9-O10 -159° | 0.000 |
| 2 | C3-C4-C5-O6 127°; C4-C5-C7-C8 -89°; C7-C8-N9-O10 4° | 0.009 |
| 3 | C3-C4-C5-O6 -126°; C4-C5-C7-C8 89°; C7-C8-N9-O10 -3° | 0.009 |
| 4 | C3-C4-C5-O6 -148°; C4-C5-C7-C8 85°; C7-C8-N9-O10 180° | 0.013 |
| 5 | C3-C4-C5-O6 -158°; C4-C5-C7-C8 81°; C7-C8-N9-O10 1° | 0.014 |

### CC(C)c1cccc2cc(C3CC3)[nH]c12

| conformer | shape | ΔE (eV) |
| --- | --- | --- |
| 1 | C1-C2-C4-C5 116°; C9-C10-C11-C12 30° | 0.000 |
| 2 | C1-C2-C4-C5 -61°; C9-C10-C11-C12 25° | 0.003 |
| 3 | C1-C2-C4-C5 117°; C9-C10-C11-C12 145° | 0.020 |
| 4 | C1-C2-C4-C5 -62°; C9-C10-C11-C12 -37° | 0.036 |